Electron affinities of radicals (calculated, isolated molecules, 298.15 K, from a machine-learned potential, ±0.02 eV)

radical: anion, electron affinity (eV)
N#CCC([S])c1ccccc1: N#CCC([S-])c1ccccc1, 2.797
N#C[C](c1ccccc1)c1ccc(C#N)cc1: N#Cc1ccc([C-](C#N)c2ccccc2)cc1, 2.725
[NH]C(=O)C(OC(F)(F)F)c1ccccc1: [NH-]C(=O)C(OC(F)(F)F)c1ccccc1, 3.462
NC(=O)[C](OC(F)(F)F)c1ccccc1: NC(=O)[C-](OC(F)(F)F)c1ccccc1, 2.272
[NH]C(=O)C(S)c1ccccc1: [NH-]C(=O)C(S)c1ccccc1, 3.392
NC(=O)[C](S)c1ccccc1: NC(=O)[C-](S)c1ccccc1, 2.003
NC(=O)C([S])c1ccccc1: NC(=O)C([S-])c1ccccc1, 2.780
[NH]C(=O)C(c1ccccc1)c1ccco1: [NH-]C(=O)C(c1ccccc1)c1ccco1, 3.265
NC(=O)[C](c1ccccc1)c1ccco1: NC(=O)[C-](c1ccccc1)c1ccco1, 1.877
[NH]C(=O)Cc1ccccc1: [NH-]C(=O)Cc1ccccc1, 2.996
NC(=O)[CH]c1ccccc1: NC(=O)[CH-]c1ccccc1, 1.968